**Geometry, computed (gas phase, Å, at the energy minimum)**

32
C10H16Cl2O4
H -2.4816 3.0282 2.4200
O -1.9697 3.7817 2.1237
C -0.3285 2.4680 0.8592
H -0.1926 -1.6928 1.4849
H -0.6385 2.9671 -0.0623
H -2.1101 1.2867 1.0929
H 1.9395 -1.1870 -1.7916
H -0.5967 -2.6765 -0.9927
O 1.3343 -0.5037 0.7145
O 0.7420 0.1393 -3.4939
H 1.4265 -1.8976 2.1673
H 2.2138 -2.9932 0.1319
C -0.6069 3.3913 2.0323
H 0.1791 0.3509 -4.2500
H -0.6917 0.6253 1.8938
Cl 0.5207 -4.3703 0.9826
C 1.1422 -2.8628 0.2690
H -1.2165 0.6923 -1.1140
H -0.0467 4.3170 1.9183
H 1.1552 0.7865 -0.7950
C 0.8746 -1.7281 1.2467
C 0.8751 -1.1926 -1.5549
H -1.4125 -0.7044 -0.0927
O -0.9604 -1.2727 -3.1226
Cl 1.0030 -3.7948 -2.2716
H 0.7520 2.3150 0.8057
C 0.1056 -0.8238 -2.7996
C -1.0351 1.1250 0.9847
C 0.4842 -2.5817 -1.0675
C -0.8260 0.2075 -0.2161
H -0.2797 2.9184 2.9639
C 0.6454 -0.1180 -0.4671

Structure: O=C(O)[C@@H]1[C@@H](Cl)[C@H](Cl)CO[C@@H]1CCCCO

28
C12H11N3O2
H 2.4801 2.8836 -1.5639
N -0.0326 3.2689 -1.7435
C 0.5579 -0.7217 1.8061
N 1.2905 1.3535 -1.9118
H -2.9285 2.4835 -0.5835
C -1.9149 2.4018 -0.9345
C 0.1035 1.9714 -1.5861
O -1.3395 3.5469 -1.3258
H -2.6473 -0.0889 2.6998
C 1.5233 -2.5640 0.4021
H 2.1873 2.6027 -3.1334
O 1.4636 -2.3874 -1.0426
H -1.2267 0.3212 -0.8207
H -1.0713 -3.3157 0.3644
N 2.4071 2.1437 -2.2563
H 1.5048 -3.6424 0.5330
H 2.4740 -2.1642 0.7536
C -0.5245 -0.0734 2.3925
H -0.3683 0.8373 2.9528
C -2.0027 -1.7603 1.5140
C -1.8051 -0.5916 2.2456
C 1.4781 0.0527 -1.6192
C -1.0709 1.3560 -1.0643
C 1.4558 -1.1318 -1.3995
H 1.5546 -0.3124 1.9053
H -2.9978 -2.1669 1.4017
C -0.9196 -2.4090 0.9354
C 0.3692 -1.8935 1.0786

Structure: NN(C#COCc1ccccc1)c1ccon1

22
C6H13NO2
O 1.6904 -0.3295 2.5173
H 0.5123 0.0518 -2.9669
H 2.0161 1.5994 2.0244
H 1.2202 -2.8326 0.0726
C -1.0665 0.3544 -1.5209
O 0.6953 -2.1330 0.4670
C -0.5695 -0.0430 -2.9000
H -0.1160 1.9842 0.8789
C 1.4601 0.7495 1.6315
H -0.8335 1.4043 -1.3225
H -1.0210 0.5956 -3.6572
C -0.5211 -0.4553 -0.3789
H 1.4424 -1.1284 2.0414
H -2.1572 0.2850 -1.4752
N 0.2373 -1.4382 -0.6824
C -0.8913 -0.0351 1.0136
C -0.0128 1.1123 1.5302
H -0.3715 1.4015 2.5186
H -0.8223 -0.8826 1.6915
H 1.8613 0.5215 0.6386
H -1.9310 0.2951 1.0011
H -0.8216 -1.0769 -3.1228

Structure: CC/C(CCCO)=N/O

19
C8H9NS
H 1.6659 -2.1746 -2.4181
C 1.0959 0.5204 -1.9193
C 1.4236 1.4950 -2.5527
S 0.3410 -3.0987 -0.5915
C 1.0512 -1.9069 -1.5761
H 0.7990 1.1059 1.9252
H -0.1754 2.4203 1.2325
H -1.0325 -2.2252 1.2194
C -1.7166 0.3017 1.5172
H 1.0708 1.6457 0.2545
N -0.6871 0.5301 0.5245
H -2.5079 -0.3128 1.0930
C 0.7018 -0.6378 -1.1915
C 0.3131 1.4731 1.0115
H 1.7090 2.3516 -3.1107
C -0.1583 -0.6399 -0.0333
H -1.3305 -0.1911 2.4211
C -0.4251 -1.9185 0.3866
H -2.1379 1.2617 1.8077

Structure: C#Cc1cscc1N(C)C

14
C5H5N3O
C -0.0282 -0.0489 -0.1658
H -0.4219 -0.5065 -2.2334
C -0.1571 -0.8985 -1.2581
H -0.5194 1.7828 -1.2909
O -0.3872 3.4819 0.3219
H -0.2668 3.9606 1.1452
N 0.5078 -1.9664 1.1518
N 0.0329 -2.2160 -1.1750
H 0.4354 -0.0617 1.9407
C 0.3156 -0.6559 1.0448
C -0.2494 1.3862 -0.3149
H 0.5116 -3.7442 0.1131
N -0.1290 2.1642 0.6904
C 0.3557 -2.6775 0.0303

Structure: O/N=C/c1cncnc1